# Conformers, computed (isolated molecules, atoms numbered as in the SMILES, hydrogens last, ±0.4 kJ/mol)

## CCCOc1[nH]cnc1CCO

{"conformer": "1", "shape": "C1-C2-C3-O4 -62°; C2-C3-O4-C5 -68°; C3-O4-C5-N6 114°; N8-C9-C10-C11 38°; C9-C10-C11-O12 -67°; hydrogen bond O12-H···N8 2.02 Å", "energy_above_the_lowest_kj_per_mol": 0.0}
{"conformer": "2", "shape": "C1-C2-C3-O4 63°; C2-C3-O4-C5 -179°; C3-O4-C5-N6 108°; N8-C9-C10-C11 41°; C9-C10-C11-O12 -67°; hydrogen bond O12-H···N8 2.02 Å", "energy_above_the_lowest_kj_per_mol": 0.2}
{"conformer": "3", "shape": "C1-C2-C3-O4 178°; C2-C3-O4-C5 67°; C3-O4-C5-N6 -113°; N8-C9-C10-C11 -39°; C9-C10-C11-O12 67°; hydrogen bond O12-H···N8 2.02 Å", "energy_above_the_lowest_kj_per_mol": 0.2}
{"conformer": "4", "shape": "C1-C2-C3-O4 -63°; C2-C3-O4-C5 -179°; C3-O4-C5-N6 -96°; N8-C9-C10-C11 50°; C9-C10-C11-O12 -67°; hydrogen bond O12-H···N8 2.03 Å", "energy_above_the_lowest_kj_per_mol": 1.2}
{"conformer": "5", "shape": "C1-C2-C3-O4 180°; C2-C3-O4-C5 179°; C3-O4-C5-N6 94°; N8-C9-C10-C11 -47°; C9-C10-C11-O12 67°; hydrogen bond O12-H···N8 2.03 Å", "energy_above_the_lowest_kj_per_mol": 2.0}

## CN(C)[C@@H](Br)Cc1ccc(N)cc1

{"conformer": "1", "shape": "C1-N2-C4-Br5 65°; N2-C4-C6-C7 163°; C4-C6-C7-C8 105°; C9-C10-N11-H25 -155°", "energy_above_the_lowest_kj_per_mol": 0.0}
{"conformer": "2", "shape": "C1-N2-C4-Br5 68°; N2-C4-C6-C7 60°; C4-C6-C7-C8 69°; C9-C10-N11-H25 -156°", "energy_above_the_lowest_kj_per_mol": 0.3}
{"conformer": "3", "shape": "C1-N2-C4-Br5 70°; N2-C4-C6-C7 67°; C4-C6-C7-C8 87°; C9-C10-N11-H25 -27°", "energy_above_the_lowest_kj_per_mol": 0.7}
{"conformer": "4", "shape": "C1-N2-C4-Br5 73°; N2-C4-C6-C7 -54°; C4-C6-C7-C8 102°; C9-C10-N11-H25 157°", "energy_above_the_lowest_kj_per_mol": 10.4}
{"conformer": "5", "shape": "C1-N2-C4-Br5 -77°; N2-C4-C6-C7 64°; C4-C6-C7-C8 68°; C9-C10-N11-H25 -157°", "energy_above_the_lowest_kj_per_mol": 27.6}